Calculated enthalpies of homolysis (isolated molecules, 298.15 K, ±2 kJ/mol):

C#Cc1cnc(OC(C)=O)cn1:

{"bond": "C-C", "radicals_formed": "[C]#C + CC(=O)Oc1cn[c]cn1", "enthalpy_of_homolysis_kj_per_mol": 561.9}
{"bond": "C-H", "radicals_formed": "[C]#Cc1cnc(OC(C)=O)cn1 + [H] (hydrogen atom)", "enthalpy_of_homolysis_kj_per_mol": 555.1}
{"bond": "C-H", "radicals_formed": "C#Cc1[c]nc(OC(C)=O)cn1 + [H] (hydrogen atom)", "enthalpy_of_homolysis_kj_per_mol": 456.4}
{"bond": "C-H", "radicals_formed": "C#Cc1cnc(OC(C)=O)[c]n1 + [H] (hydrogen atom)", "enthalpy_of_homolysis_kj_per_mol": 451.9}
{"bond": "C-H", "radicals_formed": "C#Cc1cnc(OC([CH2])=O)cn1 + [H] (hydrogen atom)", "enthalpy_of_homolysis_kj_per_mol": 412.6}
{"bond": "C-O", "radicals_formed": "C#Cc1cn[c]cn1 + CC([O])=O", "enthalpy_of_homolysis_kj_per_mol": 410.3}
{"bond": "C-C", "radicals_formed": "C#Cc1cnc(O[C]=O)cn1 + [CH3] (methyl radical)", "enthalpy_of_homolysis_kj_per_mol": 390.8}
{"bond": "C-O", "radicals_formed": "C#Cc1cnc([O])cn1 + C[C]=O (acetyl radical)", "enthalpy_of_homolysis_kj_per_mol": 321.7}

C#Cc1cnc(S(C)(=O)=O)cn1:

{"bond": "C-H", "radicals_formed": "[C]#Cc1cnc(S(C)(=O)=O)cn1 + [H] (hydrogen atom)", "enthalpy_of_homolysis_kj_per_mol": 561.1}
{"bond": "C-C", "radicals_formed": "[C]#C + CS(=O)(=O)c1cn[c]cn1", "enthalpy_of_homolysis_kj_per_mol": 557.7}
{"bond": "C-H", "radicals_formed": "C#Cc1cnc(S(C)(=O)=O)[c]n1 + [H] (hydrogen atom)", "enthalpy_of_homolysis_kj_per_mol": 460.8}
{"bond": "C-H", "radicals_formed": "C#Cc1[c]nc(S(C)(=O)=O)cn1 + [H] (hydrogen atom)", "enthalpy_of_homolysis_kj_per_mol": 457.4}
{"bond": "C-H", "radicals_formed": "C#Cc1cnc(S([CH2])(=O)=O)cn1 + [H] (hydrogen atom)", "enthalpy_of_homolysis_kj_per_mol": 438.4}
{"bond": "C-S", "radicals_formed": "C#Cc1cn[c]cn1 + C[S](=O)=O", "enthalpy_of_homolysis_kj_per_mol": 313.6}
{"bond": "C-S", "radicals_formed": "C#Cc1cnc([S](=O)=O)cn1 + [CH3] (methyl radical)", "enthalpy_of_homolysis_kj_per_mol": 306.4}

C#Cc1cnc(S)cn1:

{"bond": "C-C", "radicals_formed": "[C]#C + Sc1cn[c]cn1", "enthalpy_of_homolysis_kj_per_mol": 562.3}
{"bond": "C-H", "radicals_formed": "[C]#Cc1cnc(S)cn1 + [H] (hydrogen atom)", "enthalpy_of_homolysis_kj_per_mol": 552.2}
{"bond": "C-H", "radicals_formed": "C#Cc1[c]nc(S)cn1 + [H] (hydrogen atom)", "enthalpy_of_homolysis_kj_per_mol": 454.8}
{"bond": "C-H", "radicals_formed": "C#Cc1cnc(S)[c]n1 + [H] (hydrogen atom)", "enthalpy_of_homolysis_kj_per_mol": 448.4}
{"bond": "C-S", "radicals_formed": "C#Cc1cn[c]cn1 + [SH] (sulfanyl radical)", "enthalpy_of_homolysis_kj_per_mol": 357.1}
{"bond": "S-H", "radicals_formed": "C#Cc1cnc([S])cn1 + [H] (hydrogen atom)", "enthalpy_of_homolysis_kj_per_mol": 356.7}

C#Cc1cnccn1:

{"bond": "C-H", "radicals_formed": "[C]#Cc1cnccn1 + [H] (hydrogen atom)", "enthalpy_of_homolysis_kj_per_mol": 559.8}
{"bond": "C-C", "radicals_formed": "[C]#C + [c]1cnccn1", "enthalpy_of_homolysis_kj_per_mol": 556.3}
{"bond": "C-H", "radicals_formed": "C#Cc1[c]nccn1 + [H] (hydrogen atom)", "enthalpy_of_homolysis_kj_per_mol": 452.5}
{"bond": "C-H", "radicals_formed": "C#Cc1cn[c]cn1 + [H] (hydrogen atom)", "enthalpy_of_homolysis_kj_per_mol": 452.4}
{"bond": "C-H", "radicals_formed": "C#Cc1cnc[c]n1 + [H] (hydrogen atom)", "enthalpy_of_homolysis_kj_per_mol": 449.8}

C=Cc1cnc(-c2ccccc2)cn1:

{"bond": "C-C", "radicals_formed": "C=Cc1cn[c]cn1 + [c]1ccccc1 (phenyl radical)", "enthalpy_of_homolysis_kj_per_mol": 481.0}
{"bond": "C-C", "radicals_formed": "[CH]=C (vinyl radical) + [c]1cnc(-c2ccccc2)cn1", "enthalpy_of_homolysis_kj_per_mol": 475.1}
{"bond": "C-H", "radicals_formed": "C=Cc1cnc(-c2cc[c]cc2)cn1 + [H] (hydrogen atom)", "enthalpy_of_homolysis_kj_per_mol": 472.5}
{"bond": "C-H", "radicals_formed": "C=Cc1cnc(-c2c[c]ccc2)cn1 + [H] (hydrogen atom)", "enthalpy_of_homolysis_kj_per_mol": 471.2}
{"bond": "C-H", "radicals_formed": "[CH]=Cc1cnc(-c2ccccc2)cn1 + [H] (hydrogen atom)", "enthalpy_of_homolysis_kj_per_mol": 466.9}
{"bond": "C-H", "radicals_formed": "C=Cc1cnc(-c2[c]cccc2)cn1 + [H] (hydrogen atom)", "enthalpy_of_homolysis_kj_per_mol": 466.3}
{"bond": "C-H", "radicals_formed": "C=Cc1[c]nc(-c2ccccc2)cn1 + [H] (hydrogen atom)", "enthalpy_of_homolysis_kj_per_mol": 444.1}
{"bond": "C-H", "radicals_formed": "C=Cc1cnc(-c2ccccc2)[c]n1 + [H] (hydrogen atom)", "enthalpy_of_homolysis_kj_per_mol": 438.7}
{"bond": "C-H", "radicals_formed": "C=[C]c1cnc(-c2ccccc2)cn1 + [H] (hydrogen atom)", "enthalpy_of_homolysis_kj_per_mol": 437.5}

C=Cc1cnc(Br)cn1:

{"bond": "C-C", "radicals_formed": "[CH]=C (vinyl radical) + Brc1cn[c]cn1", "enthalpy_of_homolysis_kj_per_mol": 477.7}
{"bond": "C-H", "radicals_formed": "[CH]=Cc1cnc(Br)cn1 + [H] (hydrogen atom)", "enthalpy_of_homolysis_kj_per_mol": 467.7}
{"bond": "C-H", "radicals_formed": "C=Cc1cnc(Br)[c]n1 + [H] (hydrogen atom)", "enthalpy_of_homolysis_kj_per_mol": 452.6}
{"bond": "C-H", "radicals_formed": "C=Cc1[c]nc(Br)cn1 + [H] (hydrogen atom)", "enthalpy_of_homolysis_kj_per_mol": 450.3}
{"bond": "C-H", "radicals_formed": "C=[C]c1cnc(Br)cn1 + [H] (hydrogen atom)", "enthalpy_of_homolysis_kj_per_mol": 442.2}
{"bond": "C-Br", "radicals_formed": "C=Cc1cn[c]cn1 + [Br] (bromine atom)", "enthalpy_of_homolysis_kj_per_mol": 324.2}

C=Cc1cnc(C#N)cn1:

{"bond": "C-C", "radicals_formed": "C=Cc1cn[c]cn1 + [C]#N", "enthalpy_of_homolysis_kj_per_mol": 525.9}
{"bond": "C-C", "radicals_formed": "[CH]=C (vinyl radical) + N#Cc1cn[c]cn1", "enthalpy_of_homolysis_kj_per_mol": 478.3}
{"bond": "C-H", "radicals_formed": "[CH]=Cc1cnc(C#N)cn1 + [H] (hydrogen atom)", "enthalpy_of_homolysis_kj_per_mol": 467.4}
{"bond": "C-H", "radicals_formed": "C=Cc1cnc(C#N)[c]n1 + [H] (hydrogen atom)", "enthalpy_of_homolysis_kj_per_mol": 452.7}
{"bond": "C-H", "radicals_formed": "C=Cc1[c]nc(C#N)cn1 + [H] (hydrogen atom)", "enthalpy_of_homolysis_kj_per_mol": 448.8}
{"bond": "C-H", "radicals_formed": "C=[C]c1cnc(C#N)cn1 + [H] (hydrogen atom)", "enthalpy_of_homolysis_kj_per_mol": 437.5}

C=Cc1cnc(C(C)(C)C)cn1:

{"bond": "C-C", "radicals_formed": "[CH]=C (vinyl radical) + CC(C)(C)c1cn[c]cn1", "enthalpy_of_homolysis_kj_per_mol": 472.4}
{"bond": "C-H", "radicals_formed": "[CH]=Cc1cnc(C(C)(C)C)cn1 + [H] (hydrogen atom)", "enthalpy_of_homolysis_kj_per_mol": 466.5}
{"bond": "C-H", "radicals_formed": "C=[C]c1cnc(C(C)(C)C)cn1 + [H] (hydrogen atom)", "enthalpy_of_homolysis_kj_per_mol": 442.4}
{"bond": "C-H", "radicals_formed": "C=Cc1[c]nc(C(C)(C)C)cn1 + [H] (hydrogen atom)", "enthalpy_of_homolysis_kj_per_mol": 442.1}
{"bond": "C-H", "radicals_formed": "C=Cc1cnc(C(C)(C)C)[c]n1 + [H] (hydrogen atom)", "enthalpy_of_homolysis_kj_per_mol": 441.7}
{"bond": "C-H", "radicals_formed": "[CH2]C(C)(C)c1cnc(C=C)cn1 + [H] (hydrogen atom)", "enthalpy_of_homolysis_kj_per_mol": 428.1}
{"bond": "C-C", "radicals_formed": "C=Cc1cn[c]cn1 + C[C](C)C (tert-butyl radical)", "enthalpy_of_homolysis_kj_per_mol": 405.3}
{"bond": "C-C", "radicals_formed": "C=Cc1cnc([C](C)C)cn1 + [CH3] (methyl radical)", "enthalpy_of_homolysis_kj_per_mol": 310.3}